A relaxed molecule: computed positions (Å); atoms in no particular order

atom x y z
H1 -2.703 2.348 2.968
H2 2.009 -2.492 -0.683
C3 -2.247 1.743 2.199
H4 -0.328 2.561 2.455
N5 1.389 0.418 -0.267
O6 1.798 -1.281 -2.418
H7 -1.762 -0.263 -0.081
H8 -0.321 -1.446 -2.452
C9 0.518 -1.307 -1.781
C10 -0.947 1.857 1.916
C11 1.462 -2.416 -1.614
C12 -0.754 0.100 0.009
C13 -0.251 1.083 0.898
H14 -2.883 1.044 1.674
H15 2.319 0.411 -0.647
N16 1.056 1.274 0.712
H17 1.309 -3.335 -2.164
C18 0.339 -0.300 -0.723

Bonds of each atom but hydrogen, with their lengths:
C3: H1 1.080, C10 1.335, H14 1.081
N5: H15 1.005, N16 1.342, C18 1.351
O6: C9 1.430, C11 1.431
C9: O6 1.430, H8 1.083, C11 1.466, C18 1.472
C10: C3 1.335, H4 1.081, C13 1.456
C11: H2 1.082, O6 1.431, C9 1.466, H17 1.082
C12: H7 1.075, C13 1.418, C18 1.375
C13: C10 1.456, C12 1.418, N16 1.334
N16: N5 1.342, C13 1.334
C18: N5 1.351, C9 1.472, C12 1.375

Double bond: C3=C10
Aromatic bonds: N5:N16, N5:C18, C12:C13, C12:C18, C13:N16

SMILES: C=Cc1cc([C@@H]2CO2)[nH]n1

Atoms in the order of the SMILES: C3, C10, C13, C12, C18, C9, C11, O6, N5, N16